Calculated reaction energies (isolated molecules, 298.15 K, from a machine-learned potential, ±0.03 eV):

reaction	ΔH (eV)
OCc1cscc1-c1ccccc1 + nitric acid, O[N+](=O)[O-] → O=[N+]([O-])c1ccc(-c2cscc2CO)cc1 + water, O	-1.340
OCc1cscc1-c1ccccc1 + methane, C → methanol, CO + Cc1cscc1-c1ccccc1	0.233
OCc1cscc1C(F)(F)F + methane, C → methanol, CO + Cc1cscc1C(F)(F)F	0.167
OCc1cscc1C(F)(F)F + chlorine, ClCl → OCc1csc(Cl)c1C(F)(F)F + hydrogen chloride, Cl	-0.953
OCc1cscc1C1CC1 + methane, C → methanol, CO + Cc1cscc1C1CC1	0.179
OCc1cscc1C1CC1 + chlorine, ClCl → OCc1cscc1C1CC1Cl + hydrogen chloride, Cl	-1.263
OCc1cscc1CO → O=Cc1cscc1CO + hydrogen, [H][H]	0.607
OCc1cscc1CO + methane, C → methanol, CO + Cc1cscc1CO	0.291